**Calculated isomers of C15H18O (isolated molecules, 298.15 K, from a machine-learned potential, ±1.1 kJ/mol)**

| isomer | enthalpy above the lowest of these (kJ/mol) |
| --- | --- |
| C(=C/[C@H]1C[C@H]1Oc1ccccc1)/C1CCC1 | 6 |
| C(=C\[C@H]1C[C@H]1Oc1ccccc1)/C1CCC1 | 2 |
| C(=C/[C@H]1C[C@@H]1Oc1ccccc1)/C1CCC1 | 1 |
| C(=C\[C@H]1C[C@@H]1Oc1ccccc1)/C1CCC1 | 0 |